Distorted molecules: computed positions (pm) and forces (nN, ±0.014); atoms in the order of the SMILES, hydrogens last

CC(=O)NCSC(=O)CS(C)(=O)=O:

Energy above the relaxed shape: 58 zJ

C1: at (-205.9, 91.5, -250.2); force (-0.727, -5.507, -7.803)
C2: at (-69.7, 35.2, -280.4); force (-0.073, -0.114, -0.167)
O3: at (8.0, 85.7, -358.9); force (0.048, 0.022, 0.000)
N4: at (-37.6, -79.1, -211.1); force (0.026, -0.015, 0.054)
C5: at (98.3, -122.3, -208.2); force (-0.004, -0.016, 0.014)
S6: at (201.2, -22.9, -94.2); force (0.015, 0.019, -0.003)
C7: at (124.7, -73.7, 54.4); force (0.012, -0.002, -0.009)
O8: at (37.9, -158.3, 61.3); force (-0.036, -0.031, 0.006)
C9: at (172.1, 1.6, 176.6); force (0.021, 0.004, 0.000)
S10: at (40.4, 104.7, 241.4); force (0.010, 0.045, 0.001)
C11: at (-67.9, -9.6, 320.5); force (-0.034, -0.017, 0.013)
O12: at (99.4, 188.3, 341.5); force (-0.002, -0.014, -0.009)
O13: at (-28.2, 162.4, 129.6); force (0.004, -0.011, 0.006)
H14: at (-278.8, 13.1, -230.5); force (0.013, -0.073, -0.144)
H15: at (-198.8, 146.9, -172.0); force (0.712, 5.821, 8.195)
H16: at (-238.3, 152.6, -333.7); force (-0.008, -0.128, -0.109)
H17: at (-93.5, -103.6, -131.1); force (0.009, -0.002, -0.031)
H18: at (143.1, -108.8, -306.0); force (0.006, -0.006, -0.006)
H19: at (104.4, -225.8, -176.2); force (-0.008, 0.017, -0.004)
H20: at (253.1, 71.1, 154.6); force (-0.003, 0.003, 0.004)
H21: at (202.7, -67.5, 255.0); force (0.002, 0.005, -0.002)
H22: at (-152.3, 49.8, 355.0); force (0.007, -0.002, -0.008)
H23: at (-16.2, -54.6, 404.7); force (0.008, 0.002, 0.001)
H24: at (-99.2, -84.2, 248.1); force (0.005, 0.001, 0.003)

C[Si](C)(C)/C=N/OC(=O)CCN:

Energy above the relaxed shape: 705 zJ

C1: at (-80.1, -245.8, 57.5); force (7.068, 7.003, -5.932)
Si2: at (41.4, -177.9, 173.3); force (0.314, 3.287, 4.848)
C3: at (199.6, -263.8, 177.7); force (6.087, -2.295, -2.396)
C4: at (-28.2, -165.7, 362.5); force (4.012, -1.247, -4.218)
C5: at (87.3, 4.1, 132.3); force (-4.004, -3.015, -3.600)
N6: at (17.4, 35.1, 26.6); force (4.657, 3.777, 3.686)
O7: at (70.6, 189.2, 4.7); force (-5.892, -2.659, -3.353)
C8: at (-8.3, 242.2, -98.6); force (12.371, 11.214, 0.392)
O9: at (38.7, 367.8, -122.9); force (-5.490, -9.236, 1.600)
C10: at (-88.6, 166.7, -190.5); force (-3.738, -7.021, 5.490)
C11: at (-138.6, 240.1, -305.7); force (3.749, 7.317, 5.333)
N12: at (-23.9, 277.8, -384.8); force (-6.957, -4.877, -8.861)
H13: at (-26.4, -231.2, -46.5); force (-2.049, -1.511, 2.965)
H14: at (-158.4, -181.0, 59.6); force (-4.285, 2.086, -0.044)
H15: at (-91.4, -335.3, 93.3); force (-2.050, -8.573, 1.770)
H16: at (260.0, -266.8, 78.6); force (-2.196, 0.695, 1.524)
H17: at (200.1, -372.0, 196.3); force (-0.824, 0.208, 0.600)
H18: at (282.8, -225.1, 241.8); force (-1.787, 0.075, 0.045)
H19: at (-35.4, -272.3, 385.4); force (-1.227, 0.566, 0.868)
H20: at (53.9, -121.2, 420.3); force (-0.666, -0.091, -0.033)
H21: at (-113.0, -102.5, 354.5); force (-1.648, 0.103, 0.904)
H22: at (155.2, 70.6, 180.7); force (0.615, 0.788, 0.340)
H23: at (-41.0, 68.1, -225.5); force (-0.573, 2.364, 1.503)
H24: at (-174.6, 129.5, -102.2); force (2.570, 1.115, -4.537)
H25: at (-191.3, 328.7, -264.7); force (0.387, 0.089, -0.161)
H26: at (-214.1, 191.1, -345.3); force (-4.426, -4.352, -4.751)
H27: at (29.7, 345.1, -348.8); force (3.321, 5.156, 3.461)
H28: at (-70.3, 314.9, -474.6); force (2.660, -0.965, 2.563)

O=C(O)[C@H](S)Cc1ccncc1:

Energy above the relaxed shape: 953 zJ

O1: at (-13.0, -165.4, 203.4); force (2.949, 2.483, -3.376)
C2: at (91.6, -104.6, 154.9); force (-38.657, 15.282, 11.057)
O3: at (187.2, -152.9, 145.6); force (36.323, -21.241, -6.291)
C4: at (87.3, 56.8, 155.3); force (-5.316, -4.897, -1.289)
S5: at (131.5, 124.5, 315.5); force (-2.227, -0.839, 0.092)
C6: at (-61.5, 95.5, 84.5); force (11.981, 0.391, -5.177)
C7: at (-54.5, 35.5, -70.3); force (1.570, 10.301, 12.787)
C8: at (5.8, 115.1, -163.4); force (3.390, 0.575, 2.883)
C9: at (-0.6, 52.3, -281.6); force (2.986, 6.700, -8.318)
N10: at (-65.9, -52.2, -320.8); force (-3.927, -4.267, 1.255)
C11: at (-140.2, -107.7, -224.0); force (2.347, 1.332, 2.351)
C12: at (-133.9, -62.5, -89.1); force (-5.595, -8.565, -4.997)
H13: at (191.8, -260.8, 146.5); force (-1.176, 5.639, 0.609)
H14: at (158.1, 74.2, 83.2); force (3.265, 2.294, -2.267)
H15: at (15.3, 77.2, 376.1); force (1.748, 0.653, -0.697)
H16: at (-42.3, 200.4, 84.8); force (-1.364, 1.618, -0.571)
H17: at (-127.1, 64.9, 151.3); force (-5.698, -2.611, 3.800)
H18: at (76.7, 201.0, -132.2); force (-2.571, -2.248, -1.567)
H19: at (31.0, 110.6, -373.1); force (0.907, -1.001, 1.716)
H20: at (-195.0, -194.4, -237.3); force (-1.713, -2.421, -1.800)
H21: at (-193.0, -116.7, -14.4); force (0.776, 0.816, -0.199)